# Computed bonds broken and formed (isolated molecules, 298.15 K, bond dissociation enthalpies in kJ/mol, machine-learned potential, ±2 kJ/mol)

CN(C)c1nc(F)no1 + chlorine (ClCl) → CN(CCl)c1nc(F)no1 + hydrogen chloride (Cl)
Broken: C-H in CN(C)c1nc(F)no1 392.1, Cl-Cl in chlorine (ClCl) 242.0
Formed: C-Cl in CN(CCl)c1nc(F)no1 326.9, H-Cl in hydrogen chloride (Cl) 431.1
ΔH = 634.1 - 758.0 = -123.9 kJ/mol

CN(C)c1nccc(OCP(C)C)n1 + ammonia (N) → CN(C)c1nccc(N)n1 + CP(C)CO
Broken: C-O in CN(C)c1nccc(OCP(C)C)n1 406.7, N-H in ammonia (N) 448.6
Formed: C-N in CN(C)c1nccc(N)n1 443.9, O-H in CP(C)CO 405.3
ΔH = 855.3 - 849.2 = 6.1 kJ/mol